Calculated conformers (gas phase, atoms numbered as in the SMILES, hydrogens last, ±0.1 kcal/mol):

**C[Si](C)(C)/C(=C/OC(F)(F)F)C1CC1**

conformer	shape	relative energy (kcal/mol)
1	C1-Si2-C5-C6 -4°; C5-C6-O7-C8 179°; C6-O7-C8-F9 -59°; Si2-C5-C12-C13 141°	0.00
2	C1-Si2-C5-C6 -174°; C5-C6-O7-C8 -177°; C6-O7-C8-F9 59°; Si2-C5-C12-C13 -141°	1.88

**C[Si](C)(C)/C(=C\OC(F)(F)F)C1CC1**

conformer	shape	relative energy (kcal/mol)
1	C1-Si2-C5-C6 -63°; C5-C6-O7-C8 177°; C6-O7-C8-F9 -60°; Si2-C5-C12-C13 -150°	0.00
2	C1-Si2-C5-C6 173°; C5-C6-O7-C8 156°; C6-O7-C8-F9 -180°; Si2-C5-C12-C13 -149°	0.03
3	C1-Si2-C5-C6 -173°; C5-C6-O7-C8 163°; C6-O7-C8-F9 61°; Si2-C5-C12-C13 81°	0.04
4	C1-Si2-C5-C6 88°; C5-C6-O7-C8 170°; C6-O7-C8-F9 61°; Si2-C5-C12-C13 79°	0.22